## Calculated conformers of O=C[C@@]1(CC[C@H]2CNCc3nncnc32)CCN[C@@H](O)N1 (isolated molecules, atoms numbered as in the SMILES, hydrogens last, ±0.4 kJ/mol)

conformer: shape, ΔE (kJ/mol)
1: O1-C2-C3-C4 -96°; C2-C3-C4-C5 -176°; C3-C4-C5-C6 178°; C4-C5-C6-C7 63°; N18-C19-O20-H40 -35°; C2 on C3 axial; C4 on C3 equatorial; O20 on C19 axial, 0.0
2: O1-C2-C3-C4 -101°; C2-C3-C4-C5 67°; C3-C4-C5-C6 101°; C4-C5-C6-C7 72°; N18-C19-O20-H40 -35°; C2 on C3 axial; C4 on C3 equatorial; O20 on C19 axial, 6.4
3: O1-C2-C3-C4 136°; C2-C3-C4-C5 -66°; C3-C4-C5-C6 -84°; C4-C5-C6-C7 151°; N18-C19-O20-H40 34°, 8.9
4: O1-C2-C3-C4 116°; C2-C3-C4-C5 -62°; C3-C4-C5-C6 176°; C4-C5-C6-C7 64°; N18-C19-O20-H40 140°; C2 on C3 axial; C4 on C3 equatorial; O20 on C19 axial; hydrogen bond O20-H···O1 2.02 Å, 11.4
5: O1-C2-C3-C4 128°; C2-C3-C4-C5 -64°; C3-C4-C5-C6 -179°; C4-C5-C6-C7 65°; N18-C19-O20-H40 -41°, 11.5